**Effects of one substituent (calculated, isolated molecules, 298.15 K, machine-learned potential, ±0.02 eV)**

Bond dissociation enthalpy:

substituent,molecule,product,bond dissociation enthalpy (eV)
oxiranyl,O=CN(CC1CO1)CC(F)(F)F,[CH]=O + FC(F)(F)C[N]CC1CO1,4.099
carboxymethyl,O=CN(CCC(=O)O)CC(F)(F)F,[CH]=O + O=C(O)CC[N]CC(F)(F)F,4.024
H,CN(C=O)CC(F)(F)F,C[N]CC(F)(F)F + [CH]=O,4.040
trimethylsilyl,C[Si](C)(C)CN(C=O)CC(F)(F)F,C[Si](C)(C)C[N]CC(F)(F)F + [CH]=O,3.865
mercapto,O=CN(CS)CC(F)(F)F,[CH]=O + FC(F)(F)C[N]CS,4.054
hydroxy,O=CN(CO)CC(F)(F)F,[CH]=O + OC[N]CC(F)(F)F,4.099
silyl,O=CN(C[SiH3])CC(F)(F)F,[CH]=O + FC(F)(F)C[N]C[SiH3],3.877

substituent,molecule,product,bond dissociation enthalpy (eV)
tert-butyl,CC(C)(C)CCCO[N+](=O)[O-],CC(C)(C)C[CH]CO[N+](=O)[O-] + [H],4.288
methoxy,COCCCO[N+](=O)[O-],COC[CH]CO[N+](=O)[O-] + [H],4.374
methylthio,CSCCCO[N+](=O)[O-],CSC[CH]CO[N+](=O)[O-] + [H],4.267
acetoxy,CC(=O)OCCCO[N+](=O)[O-],CC(=O)OC[CH]CO[N+](=O)[O-] + [H],4.316
hydroxy,O=[N+]([O-])OCCCO,O=[N+]([O-])OC[CH]CO + [H],4.373
H,CCCO[N+](=O)[O-],C[CH]CO[N+](=O)[O-] + [H],4.301
carboxy,O=C(O)CCCO[N+](=O)[O-],O=C(O)C[CH]CO[N+](=O)[O-] + [H],4.371
chloro,O=[N+]([O-])OCCCCl,O=[N+]([O-])OC[CH]CCl + [H],4.322

Deprotonation enthalpy:

substituent,molecule,product,deprotonation enthalpy (eV)
acetoxy,CC(=O)OCNS(=O)(=O)CF,CC(=O)OCNS(=O)(=O)[CH-]F,15.725
methylthio,CSCNS(=O)(=O)CF,CSCNS(=O)(=O)[CH-]F,15.743
dimethylamino,CN(C)CNS(=O)(=O)CF,CN(C)CNS(=O)(=O)[CH-]F,15.960
hydroxy,O=S(=O)(CF)NCO,O=S(=O)([CH-]F)NCO,15.650
bromo,O=S(=O)(CF)NCBr,O=S(=O)([CH-]F)NCBr,15.562
carboxy,O=C(O)CNS(=O)(=O)CF,O=C(O)CNS(=O)(=O)[CH-]F,15.413
mercapto,O=S(=O)(CF)NCS,O=S(=O)([CH-]F)NCS,15.713
cyano,N#CCNS(=O)(=O)CF,N#CCNS(=O)(=O)[CH-]F,15.508
fluoro,O=S(=O)(CF)NCF,O=S(=O)([CH-]F)NCF,15.781
nitro,O=[N+]([O-])CNS(=O)(=O)CF,O=[N+]([O-])CNS(=O)(=O)[CH-]F,15.501
methyl,CCNS(=O)(=O)CF,CCNS(=O)(=O)[CH-]F,15.913
vinyl,C=CCNS(=O)(=O)CF,C=CCNS(=O)(=O)[CH-]F,15.866